# Isomers, computed (isolated molecules, 298.15 K, from a machine-learned potential, ±0.01 eV)

## C10H19NOS

{"isomer": "C=C[C@H](N/C=C\\[S@@](C)=O)C(C)(C)C", "relative_enthalpy_ev": 0.000}
{"isomer": "C=C[C@H](N/C=C\\[S@](C)=O)C(C)(C)C", "relative_enthalpy_ev": 0.034}
{"isomer": "C=C[C@H](N/C=C/[S@@](C)=O)C(C)(C)C", "relative_enthalpy_ev": 0.162}
{"isomer": "C=C[C@H](N/C=C/[S@](C)=O)C(C)(C)C", "relative_enthalpy_ev": 0.164}

## C12H25N

{"isomer": "CN(C)[C@H]1CCC[C@@H](C(C)(C)C)C1", "relative_enthalpy_ev": 0.000}
{"isomer": "CN(C)[C@H]1CCC[C@H](C(C)(C)C)C1", "relative_enthalpy_ev": 0.002}

## C9H15B2BrN2O4SSi

{"isomer": "C=C[C@H](B(O)O)[Si@](C)(CB(O)O)c1nsnc1C(=C)Br", "relative_enthalpy_ev": 0.000}
{"isomer": "C=C[C@H](B(O)O)[Si@@](C)(CB(O)O)c1nsnc1C(=C)Br", "relative_enthalpy_ev": 0.201}